Geometry, computed (isolated molecules, Å, at the energy minimum)

OCC/C=C\C=N/CCO, C7H13NO2

23
OCC/C=C\C=N/CCO C7H13NO2
C -2.68 -2.30 -0.85
H -3.24 -2.43 -1.78
C -2.40 -0.82 -0.65
H 3.02 3.26 0.21
C -1.57 -0.57 0.57
H -3.55 -3.70 0.19
C 0.36 0.58 -0.50
H -2.00 -0.95 1.49
H 1.52 1.85 1.53
H 0.10 0.12 1.61
H -3.36 -0.31 -0.53
H 3.97 2.39 1.42
H -1.73 -2.84 -0.94
C -0.37 0.03 0.64
O 4.20 1.70 -0.47
H 3.61 1.47 -1.20
H -0.10 0.46 -1.48
H -1.93 -0.42 -1.55
C 2.17 1.38 0.79
C 3.37 2.27 0.52
N 1.49 1.17 -0.48
O -3.42 -2.75 0.27
H 2.52 0.42 1.18

Rotational constants (GHz): 5.072, 0.368, 0.360

CO[C@H]1[C@H]2NCCC[C@H]2[C@H]1C(=O)Nc1nncc2nsnc12, C13H16N6O2S

38
CO[C@H]1[C@H]2NCCC[C@H]2[C@H]1C(=O)Nc1nncc2nsnc12 C13H16N6O2S
H -0.05 -3.08 1.84
H -1.78 3.96 1.43
H 0.79 -0.76 -6.16
C 0.72 -0.56 -5.10
N 0.37 0.58 -1.16
H -2.24 -2.02 1.28
C 0.95 -1.26 2.40
H -1.75 -1.58 2.90
H -2.54 3.49 -0.11
N 0.32 0.99 -3.41
H -0.18 1.42 -1.07
N 0.88 -2.31 -1.94
C 1.13 1.12 1.12
C -0.09 -2.02 1.58
H 2.06 1.67 1.24
H 1.25 0.69 3.24
C 1.31 0.35 -0.17
O -0.88 2.44 0.36
C -0.14 1.94 1.44
C 0.92 -1.59 -4.14
H 0.13 -1.94 0.52
N 0.41 0.65 -4.74
H 1.96 -1.51 2.07
C -2.05 3.12 0.78
N -1.61 -0.05 1.50
N 1.14 -2.90 -4.36
H -2.71 2.44 1.32
C 0.76 0.25 2.37
H -1.17 1.04 3.23
C 0.52 0.11 -2.46
C 0.79 -1.26 -2.77
C -0.70 0.78 2.28
C -1.49 -1.47 1.85
H -1.42 0.06 0.51
H 0.14 2.77 2.10
S 1.15 -3.58 -2.90
O 2.25 -0.39 -0.31
H 0.86 -1.58 3.45

Rotational constants (GHz): 0.457, 0.197, 0.159

CO[C@H]1[C@H]2NCCC[C@@H]2[C@@H]1C(=O)Nc1nncc2nsnc12, C13H16N6O2S

38
CO[C@H]1[C@H]2NCCC[C@@H]2[C@@H]1C(=O)Nc1nncc2nsnc12 C13H16N6O2S
H 1.93 5.27 0.18
H -1.58 0.23 1.20
S -1.73 5.74 -2.12
C -0.30 -2.07 0.32
C 1.30 4.51 -0.24
N -0.92 1.40 -1.74
H 1.28 -0.79 0.93
H -0.03 -2.62 -1.85
H 1.50 -4.40 -1.64
H -1.19 -0.39 3.58
H -0.15 1.08 1.79
O 1.82 -2.48 -0.94
C -0.54 -0.80 2.81
N -0.17 -2.90 1.49
C 0.12 4.83 -0.98
C 0.47 -2.11 -1.02
N -0.39 6.03 -1.26
C 1.98 -3.88 -0.81
O -1.65 -0.66 -2.21
H -0.56 -3.83 1.32
N 0.93 2.22 -0.54
C -0.99 -2.25 2.54
N 1.66 3.27 -0.05
H 3.05 -4.08 -0.83
C -0.63 3.75 -1.49
H -1.36 -1.95 0.02
C -0.56 0.09 1.56
H -1.76 1.68 -2.23
N -1.73 4.12 -2.16
H 1.33 -0.06 -1.32
C 0.42 -0.56 -1.00
H 0.47 -0.82 3.21
H -0.90 -2.83 3.45
C -0.16 2.42 -1.23
H -2.05 -2.23 2.25
C -0.78 0.01 -1.69
H 1.57 -4.23 0.14
C 0.26 -0.68 0.55

Rotational constants (GHz): 0.570, 0.135, 0.130

CO[C@H]1[C@@H]2NCCC[C@H]2[C@H]1C(=O)Nc1nncc2nsnc12, C13H16N6O2S

38
CO[C@H]1[C@@H]2NCCC[C@H]2[C@H]1C(=O)Nc1nncc2nsnc12 C13H16N6O2S
H -2.38 3.16 -1.93
C -1.94 0.68 0.31
C -1.36 -0.64 0.90
H 1.38 -1.21 3.93
H -2.11 -1.38 1.19
C -2.09 1.17 -1.11
N 2.95 -2.12 0.01
N 0.97 -1.13 -2.91
C 1.92 -1.65 -0.65
C -0.84 1.44 1.03
H -3.35 2.81 -0.51
H -2.87 0.88 0.85
C -1.33 3.41 -0.08
O -0.82 -2.12 -0.88
H 0.07 -1.98 3.01
H 4.84 -3.35 -2.38
H -1.16 0.99 -1.67
N 0.93 -1.03 0.11
H 1.21 -0.68 1.02
C -0.80 0.29 2.04
H -1.58 0.40 2.80
H 0.08 1.35 0.43
H -1.64 4.45 0.04
H -0.48 3.30 1.78
N 2.84 -2.30 -4.07
C 0.38 -1.07 3.53
C 3.99 -2.85 -1.94
S 1.50 -1.48 -4.38
H -2.90 0.69 -1.65
H -0.36 3.40 -0.60
C 1.87 -1.68 -2.07
C -0.41 -1.34 -0.04
N -1.20 2.81 1.27
C 2.94 -2.33 -2.73
C -2.36 2.68 -0.95
N 4.00 -2.72 -0.64
H -0.32 -0.86 4.34
O 0.44 0.03 2.63

Rotational constants (GHz): 0.420, 0.184, 0.145

C=C/C=C(/C(=O)C1CC1)[N+](=O)[O-], C8H9NO3

21
C=C/C=C(/C(=O)C1CC1)[N+](=O)[O-] C8H9NO3
C -0.12 -1.81 2.48
H 1.80 2.13 -1.99
C 0.20 0.80 -0.35
C -0.37 2.23 -2.37
H -0.49 3.01 -1.63
H -0.42 0.00 -2.30
C 0.20 -0.67 1.65
C 0.33 -1.90 3.74
C 1.00 1.70 -2.58
O -0.78 -2.55 -0.35
C -0.20 -0.43 0.39
H 0.82 0.11 2.08
H -0.74 -2.60 2.06
H 1.27 1.33 -3.56
H 0.95 -1.13 4.16
C -0.00 0.86 -1.81
H 0.08 -2.75 4.36
O -2.13 -0.89 -0.74
H -1.06 2.23 -3.20
N -1.09 -1.37 -0.28
O 0.74 1.70 0.27

Rotational constants (GHz): 1.664, 0.599, 0.479

C=C/C=C/C(=O)CC(C)C, C9H14O

24
C=C/C=C/C(=O)CC(C)C C9H14O
C 0.89 0.09 2.11
H -2.61 -0.70 -2.92
C -2.15 -0.47 -1.96
H 0.83 0.76 -3.24
C 1.34 0.25 3.48
H 0.97 0.97 1.47
C 0.41 -1.06 1.61
H -0.26 -1.34 -2.46
C -0.03 -1.27 0.22
C -0.25 0.70 -3.10
H 1.08 0.15 -0.89
H -0.71 0.51 -4.07
H -2.43 -1.25 -1.25
O -0.42 -2.37 -0.13
H 1.26 -0.62 4.12
H 0.34 -1.94 2.24
H -2.55 0.48 -1.62
H -0.43 0.78 -0.29
H 2.16 1.48 4.98
C 0.02 -0.10 -0.75
H 1.92 2.27 3.33
H -0.59 1.68 -2.75
C -0.63 -0.38 -2.10
C 1.83 1.39 3.96

Rotational constants (GHz): 2.517, 0.553, 0.485